## Heats of reaction (calculated, isolated molecules, 298.15 K, ±2 kJ/mol)

{"reaction": "C#CCC1CCCCOC1 + [H][H] = C=CCC1CCCCOC1", "type": "hydrogenation of the C#C bond to C=C", "heat_of_reaction_kj_per_mol": -165.6}
{"reaction": "C#CCC1CNC1C + C = C#C + CCC1CNC1C", "type": "exchange of groups with methane", "heat_of_reaction_kj_per_mol": 30.2}
{"reaction": "C#CCCOC1CCC1 + [H][H] = C=CCCOC1CCC1", "type": "hydrogenation of the C#C bond to C=C", "heat_of_reaction_kj_per_mol": -167.1}
{"reaction": "C#CCCOc1ccnnc1 + ClCl = C#CCCOc1ccnnc1Cl + Cl", "type": "chlorination of the aromatic ring", "heat_of_reaction_kj_per_mol": -117.6}